Calculated enthalpies of isomers (gas phase, 298.15 K)

C11H21BClNO7 (±0.3 kcal/mol):

isomer,relative enthalpy (kcal/mol)
CCO[C@]1(O)[C@](C)(/C=N/O)[C@@H](Cl)C[C@@H](B(O)O)[C@@]1(O)OC,0.0
CCO[C@]1(O)[C@@](C)(/C=N/O)[C@@H](Cl)C[C@@H](B(O)O)[C@]1(O)OC,2.1
CCO[C@]1(O)[C@](C)(/C=N\O)[C@@H](Cl)C[C@@H](B(O)O)[C@@]1(O)OC,7.4
CCO[C@]1(O)[C@](C)(/C=N\O)[C@H](Cl)C[C@H](B(O)O)[C@@]1(O)OC,13.0

C9H17NO3 (±0.2 kcal/mol):

isomer,relative enthalpy (kcal/mol)
COC(=O)[C@H]1CCC[C@H](N(C)C)O1,0.0
COC(=O)[C@H]1CCC[C@@H](N(C)C)O1,0.1

C7H11FO (±0.19 kcal/mol):

isomer,relative enthalpy (kcal/mol)
F/C=C/OCC1CCC1,0.0
F/C=C\OCC1CCC1,0.2

C9H14O2S (±0.2 kcal/mol):

isomer,relative enthalpy (kcal/mol)
C=C[C@H](CC(C)=O)S/C=C/OC,0.0
C=C[C@H](CC(C)=O)S/C=C\OC,2.2

C12H12O2 (±0.2 kcal/mol):

isomer,relative enthalpy (kcal/mol)
O=C[C@H]1C[C@@H]1/C=C\Oc1ccccc1,0.0
O=C[C@H]1C[C@@H]1/C=C/Oc1ccccc1,0.4
O=C[C@H]1C[C@H]1/C=C\Oc1ccccc1,0.5
O=C[C@H]1C[C@H]1/C=C/Oc1ccccc1,1.6

C11H11NO (±0.6 kcal/mol):

isomer,relative enthalpy (kcal/mol)
Cc1ccc(-c2ccc(O)[nH]2)cc1,0.0
CCc1ncccc1-c1ccco1,12.2
CC#Cc1cccc(CC(N)=O)c1,16.4
C#Cc1cccc(NC(=O)CC)c1,24.4
C#CCC(=O)Nc1cccc(C)c1,25.0
C#CCc1cccc(NC(C)=O)c1,26.2
C=CCc1ccc(-c2ccco2)[nH]1,27.6
N#Cc1cccc(OCC2CC2)c1,31.9
N#CCOc1cccc(C2CC2)c1,36.9
C#Cc1cccc(NCC(C)=O)c1,38.7
C#CCc1ncccc1CC(C)=O,40.1
C#CCNc1cccc(C(C)=O)c1,42.1